Computed bonds broken and formed (isolated molecules, 298.15 K, bond dissociation enthalpies in kJ/mol, from a machine-learned potential, ±2 kJ/mol):

Cc1cncc(C#N)c1 + C (methane) → CC (ethane) + N#Cc1cccnc1 (3-cyanopyridine); broken C-C in Cc1cncc(C#N)c1 439, C-H in C (methane) 438; formed C-C in CC (ethane) 377, C-H in N#Cc1cccnc1 (3-cyanopyridine) 477; ΔH 877 - 854 = 23 kJ/mol